**Computed vibrations (gas phase, harmonic)**

O=C(NNc1ccccc1Nc1ccccc1)Nc1nnco1, C15H14N6O2

Harmonic vibrations (cm^-1): 12, 33, 46, 57, 71, 80, 98, 126, 136, 157, 192, 244, 263, 276, 296, 317, 335, 406, 416, 428, 434, 460, 476, 489, 516, 525, 583, 595, 621, 624, 640, 654, 703, 719, 735, 737, 762, 771, 773, 792, 825, 829, 834, 841, 854, 880, 901, 918, 958, 962, 978, 990, 992, 993, 1013, 1020, 1047, 1062, 1075, 1106, 1121, 1131, 1169, 1174, 1188, 1199, 1231, 1241, 1255, 1278, 1307, 1316, 1318, 1336, 1340, 1360, 1446, 1480, 1508, 1527, 1530, 1538, 1551, 1574, 1598, 1633, 1644, 1650, 1661, 1662, 1789, 3172, 3173, 3179, 3188, 3189, 3198, 3200, 3206, 3211, 3306, 3513, 3535, 3589, 3641
Zero-point energy: 752.1 kJ/mol
Entropy at 298.15 K (vibrations below 60 cm^-1 counted as 60): 588.6 J/(mol K)
Rotational constants (GHz): 0.509, 0.219, 0.184

NNc1cnc(Br)nc1/C=N\C1NCCCN1, C9H14BrN7

Harmonic vibrations (cm^-1): 25, 68, 73, 83, 116, 136, 174, 184, 210, 248, 272, 277, 324, 334, 354, 399, 413, 440, 454, 468, 501, 560, 586, 599, 644, 651, 718, 759, 798, 819, 850, 877, 888, 917, 920, 924, 937, 946, 970, 994, 998, 1096, 1111, 1126, 1134, 1163, 1166, 1201, 1217, 1230, 1244, 1275, 1303, 1318, 1323, 1339, 1377, 1377, 1383, 1401, 1415, 1431, 1446, 1459, 1481, 1502, 1507, 1516, 1546, 1604, 1627, 1690, 1714, 2900, 2950, 2968, 3054, 3095, 3101, 3104, 3108, 3193, 3358, 3440, 3507, 3522, 3555
Zero-point energy: 660.9 kJ/mol
Entropy at 298.15 K (vibrations below 60 cm^-1 counted as 60): 522.7 J/(mol K)
Rotational constants (GHz): 0.732, 0.191, 0.180

COC(=O)[C@H](N)F, C3H6FNO2

Harmonic vibrations (cm^-1): 47, 138, 160, 220, 294, 331, 377, 417, 543, 708, 780, 795, 899, 954, 1029, 1147, 1187, 1219, 1260, 1299, 1374, 1464, 1498, 1499, 1507, 1652, 1816, 3071, 3134, 3156, 3188, 3542, 3647
Zero-point energy: 265.3 kJ/mol
Entropy at 298.15 K (vibrations below 60 cm^-1 counted as 60): 359.1 J/(mol K)
Rotational constants (GHz): 5.150, 1.767, 1.555

CS(=O)(=O)Cc1[nH]cnc1N(Cc1cc(NO)sn1)C(F)(F)F, C10H12F3N5O3S2

Harmonic vibrations (cm^-1): 2, 20, 36, 49, 52, 57, 72, 92, 104, 110, 145, 154, 186, 209, 214, 234, 240, 278, 294, 310, 339, 351, 361, 369, 395, 407, 413, 466, 506, 533, 542, 550, 583, 598, 617, 631, 656, 693, 712, 721, 726, 754, 761, 790, 801, 813, 839, 845, 864, 906, 911, 961, 976, 984, 987, 1029, 1039, 1082, 1126, 1138, 1158, 1171, 1180, 1198, 1208, 1247, 1254, 1268, 1287, 1328, 1353, 1365, 1369, 1390, 1398, 1403, 1435, 1443, 1456, 1457, 1478, 1488, 1491, 1496, 1533, 1598, 1659, 3052, 3060, 3071, 3128, 3129, 3162, 3183, 3250, 3267, 3522, 3609, 3806
Zero-point energy: 645.9 kJ/mol
Entropy at 298.15 K (vibrations below 60 cm^-1 counted as 60): 654.6 J/(mol K)
Rotational constants (GHz): 0.247, 0.205, 0.150